Calculated tautomeric equilibria (gas phase, 298.15 K, ±0.6 kcal/mol):

tautomer A: tautomer B | ΔH (A to B) (kcal/mol) | ΔG (A to B) (kcal/mol)
- O=C(O)CCC(CO)Oc1ccccc1: OCC(CC=C(O)O)Oc1ccccc1 | 25.0 | 25.6
- CC(=O)Nc1cnccc1S(C)(=O)=O: CC(O)=Nc1cnccc1S(C)(=O)=O | 9.2 | 9.4
- CC(=O)Nc1cnccc1S(C)(=O)=O: C=C(O)Nc1cnccc1S(C)(=O)=O | 23.7 | 24.3
- CN(C)CC=CC(=O)CCc1ccccc1: CN(C)CC=CC(O)=CCc1ccccc1 | 9.1 | 10.1